## Computed geometry and vibrations of C/C=C\[C@@H]1C[C@@H]1S, C6H10S (isolated molecules, Å, at the energy minimum)

17
C6H10S
C 1.5963 1.3717 1.5026
C 1.4782 -0.0592 1.0812
C 0.4911 -0.6157 0.3708
C -0.7040 0.0730 -0.1467
C -2.0010 -0.6828 -0.2835
C -1.2645 -0.2579 -1.5192
S -0.5710 -1.5408 -2.5378
H 0.7836 1.9887 1.1288
H 1.6073 1.4528 2.5905
H 2.5337 1.7984 1.1440
H 2.2876 -0.7090 1.3934
H 0.5589 -1.6719 0.1412
H -0.8025 1.1173 0.1112
H -1.9705 -1.7346 -0.0383
H -2.9240 -0.1779 -0.0437
H -1.6819 0.5743 -2.0663
H 0.5826 -0.9265 -2.8281

Harmonic vibrations (cm^-1): 34, 109, 150, 195, 226, 259, 333, 410, 523, 570, 676, 746, 835, 839, 890, 932, 948, 998, 1043, 1051, 1061, 1072, 1113, 1132, 1193, 1225, 1289, 1327, 1349, 1419, 1463, 1488, 1492, 1503, 1715, 2690, 3037, 3092, 3132, 3144, 3153, 3171, 3175, 3187, 3239
Zero-point energy: 375 kJ/mol
Entropy at 298.15 K (vibrations below 60 cm^-1 counted as 60): 377.6 J/(mol K)
Rotational constants (GHz): 4.294, 1.122, 0.995